Bonds broken and formed, computed (isolated molecules, 298.15 K, bond dissociation enthalpies in kcal/mol, from a machine-learned potential, ±0.5 kcal/mol):

C#CCNCCO + hydrogen bromide, Br -> bromoacetylene, C#CBr + CNCCO: ΔH 15.9 kcal/mol
  broken: C-C in C#CCNCCO 116.7, Br-H in hydrogen bromide, Br 87.2
  formed: C-Br in bromoacetylene, C#CBr 95.3, C-H in CNCCO 92.7

OCOc1ccccc1 + hydrogen peroxide, OO -> OCOc1cccc(O)c1 + water, O: ΔH -67.4 kcal/mol
  broken: C-H in OCOc1ccccc1 112.4, O-O in hydrogen peroxide, OO 50.1
  formed: C-O in OCOc1cccc(O)c1 111.3, H-O in water, O 118.6

C=CCC=NCF + hydrogen bromide, Br -> C=CCC=NCBr + hydrogen fluoride, F: ΔH -2.4 kcal/mol
  broken: C-F in C=CCC=NCF 104.8, Br-H in hydrogen bromide, Br 87.2
  formed: C-Br in C=CCC=NCBr 58.1, F-H in hydrogen fluoride, F 136.3